Calculated conformers (gas phase, atoms numbered as in the SMILES, hydrogens last, ±0.4 kJ/mol)

**CS(=O)(=O)[C@@H]1C(=O)OC[C@@H]1CF**

| conformer | shape | relative energy (kJ/mol) |
| --- | --- | --- |
| 1 | C1-S2-C5-C6 -61°; C9-C10-C11-F12 62° | 0.0 |
| 2 | C1-S2-C5-C6 -65°; C9-C10-C11-F12 62° | 4.4 |
| 3 | C1-S2-C5-C6 -58°; C9-C10-C11-F12 168° | 8.0 |
| 4 | C1-S2-C5-C6 36°; C9-C10-C11-F12 -56° | 14.1 |
| 5 | C1-S2-C5-C6 -66°; C9-C10-C11-F12 -45° | 14.9 |

**CS(=O)(=O)[C@@H]1C(=O)OC[C@H]1CF**

| conformer | shape | relative energy (kJ/mol) |
| --- | --- | --- |
| 1 | C1-S2-C5-C6 -65°; C9-C10-C11-F12 60° | 0.0 |
| 2 | C1-S2-C5-C6 -63°; C9-C10-C11-F12 -63° | 2.3 |
| 3 | C1-S2-C5-C6 -63°; C9-C10-C11-F12 -57° | 5.2 |
| 4 | C1-S2-C5-C6 36°; C9-C10-C11-F12 59° | 13.4 |
| 5 | C1-S2-C5-C6 -170°; C9-C10-C11-F12 175° | 20.2 |

**CS(=O)(=O)[C@@H]1C(=O)OC[C@@H]1CN**

| conformer | shape | relative energy (kJ/mol) |
| --- | --- | --- |
| 1 | C1-S2-C5-C6 -59°; C9-C10-C11-N12 174°; C10-C11-N12-H22 84°; hydrogen bond N12-H···O3 2.20 Å | 0.0 |
| 2 | C1-S2-C5-C6 -59°; C9-C10-C11-N12 60°; C10-C11-N12-H22 76° | 5.7 |
| 3 | C1-S2-C5-C6 -63°; C9-C10-C11-N12 -51°; C10-C11-N12-H22 154°; hydrogen bond N12-H···O4 2.14 Å | 7.2 |
| 4 | C1-S2-C5-C6 -67°; C9-C10-C11-N12 64°; C10-C11-N12-H22 79° | 9.5 |
| 5 | C1-S2-C5-C6 -58°; C9-C10-C11-N12 63°; C10-C11-N12-H22 56° | 12.9 |

**CS(=O)(=O)[C@@H]1C(=O)OC[C@H]1CN**

| conformer | shape | relative energy (kJ/mol) |
| --- | --- | --- |
| 1 | C1-S2-C5-C6 -64°; C9-C10-C11-N12 171°; C10-C11-N12-H22 64° | 0.0 |
| 2 | C1-S2-C5-C6 -56°; C9-C10-C11-N12 75°; C10-C11-N12-H22 89° | 2.6 |
| 3 | C1-S2-C5-C6 -64°; C9-C10-C11-N12 -59°; C10-C11-N12-H22 -72° | 5.2 |
| 4 | C1-S2-C5-C6 -63°; C9-C10-C11-N12 -64°; C10-C11-N12-H22 88° | 8.5 |
| 5 | C1-S2-C5-C6 -57°; C9-C10-C11-N12 -165°; C10-C11-N12-H22 -52°; hydrogen bond N12-H···O3 2.14 Å | 9.7 |